Bond lengths and angles, calculated (isolated molecules, atoms numbered as in the SMILES, hydrogens last)

**CC(C)(C)CC(=S)OCCl**

bond: length (Å)
C1-C2: 1.526
C2-C3: 1.528
C2-C4: 1.527
C2-C5: 1.549
C5-C6: 1.497
C6=S7: 1.625
C6-O8: 1.354
O8-C9: 1.402
C9-Cl10: 1.778
C1-H11: 1.091
C1-H12: 1.089
C1-H13: 1.091
C3-H14: 1.091
C3-H15: 1.091
C3-H16: 1.090
C4-H17: 1.091
C4-H18: 1.089
C4-H19: 1.091
C5-H20: 1.092
C5-H21: 1.088
C9-H22: 1.085
C9-H23: 1.082

angle: value (degrees)
C1-C2-C3: 109.2
C1-C2-C4: 109.7
C1-C2-C5: 110.8
C3-C2-C4: 109.2
C3-C2-C5: 106.3
C4-C2-C5: 111.5
C2-C5-C6: 115.1
C5-C6-S7: 125.2
C5-C6-O8: 109.7
S7-C6-O8: 125.0
C6-O8-C9: 118.7
O8-C9-Cl10: 111.2

**CC(C)(C)CC(=S)OC[N+](=O)[O-]**

bond: length (Å)
C1-C2: 1.527
C2-C3: 1.526
C2-C4: 1.528
C2-C5: 1.550
C5-C6: 1.495
C6=S7: 1.623
C6-O8: 1.361
O8-C9: 1.384
C9-N10: 1.513
N10=O11: 1.217
N10-O12: 1.214
C1-H13: 1.091
C1-H14: 1.091
C1-H15: 1.088
C3-H16: 1.090
C3-H17: 1.091
C3-H18: 1.091
C4-H19: 1.091
C4-H20: 1.091
C4-H21: 1.090
C5-H22: 1.092
C5-H23: 1.088
C9-H24: 1.086
C9-H25: 1.084

angle: value (degrees)
C1-C2-C3: 109.7
C1-C2-C4: 109.1
C1-C2-C5: 111.4
C3-C2-C4: 109.5
C3-C2-C5: 110.9
C4-C2-C5: 106.2
C2-C5-C6: 115.2
C5-C6-S7: 125.7
C5-C6-O8: 110.1
S7-C6-O8: 124.3
C6-O8-C9: 118.0
O8-C9-N10: 111.7
C9-N10-O11: 114.2
C9-N10-O12: 119.0

**CC(C)(C)CC(=S)OCc1ccncc1**

bond: length (Å)
C1-C2: 1.527
C2-C3: 1.526
C2-C4: 1.528
C2-C5: 1.548
C5-C6: 1.500
C6=S7: 1.632
C6-O8: 1.336
O8-C9: 1.431
C9-C10: 1.497
C10:C11: 1.389
C11:C12: 1.391
C12:N13: 1.334
N13:C14: 1.337
C14:C15: 1.388
C15:C10: 1.392
C1-H16: 1.091
C1-H17: 1.091
C1-H18: 1.090
C3-H19: 1.091
C3-H20: 1.091
C3-H21: 1.089
C4-H22: 1.091
C4-H23: 1.090
C4-H24: 1.091
C5-H25: 1.088
C5-H26: 1.092
C9-H27: 1.090
C9-H28: 1.092
C11-H29: 1.081
C12-H30: 1.082
C14-H31: 1.082
C15-H32: 1.081

angle: value (degrees)
C1-C2-C3: 109.6
C1-C2-C4: 109.2
C1-C2-C5: 111.2
C3-C2-C4: 109.1
C3-C2-C5: 111.1
C4-C2-C5: 106.6
C2-C5-C6: 114.9
C5-C6-S7: 125.0
C5-C6-O8: 110.2
S7-C6-O8: 124.8
C6-O8-C9: 118.0
O8-C9-C10: 108.0
C9-C10-C11: 120.5
C9-C10-C15: 121.7

**CC(C)(C)COC(=S)CB(O)O**

bond: length (Å)
C1-C2: 1.526
C2-C3: 1.526
C2-C4: 1.527
C2-C5: 1.519
C5-O6: 1.440
O6-C7: 1.323
C7=S8: 1.646
C7-C9: 1.492
C9-B10: 1.592
B10-O11: 1.353
B10-O12: 1.361
C1-H13: 1.090
C1-H14: 1.091
C1-H15: 1.089
C3-H16: 1.089
C3-H17: 1.091
C3-H18: 1.090
C4-H19: 1.091
C4-H20: 1.091
C4-H21: 1.090
C5-H22: 1.091
C5-H23: 1.091
C9-H24: 1.094
C9-H25: 1.088
O11-H26: 0.968
O12-H27: 0.960

angle: value (degrees)
C1-C2-C3: 110.2
C1-C2-C4: 109.8
C1-C2-C5: 110.1
C3-C2-C4: 109.7
C3-C2-C5: 110.2
C4-C2-C5: 106.7
C2-C5-O6: 108.4
C5-O6-C7: 118.9
O6-C7-S8: 124.5
O6-C7-C9: 111.2
S8-C7-C9: 124.3
C7-C9-B10: 115.2
C9-B10-O11: 123.7
C9-B10-O12: 116.6